Conformers (computed, isolated molecules, atoms numbered as in the SMILES, hydrogens last, ±0.1 kcal/mol)

NS(=O)(=O)[C@]12CNCO[C@@H]1CCCN2

conformer: shape | ΔE (kcal/mol)
1: H15-N1-S2-O3 130°; N1-S2-C5-C6 -76°; S2 on C5 axial; N14 on C5 equatorial; C11 on C10 equatorial; S2 on C5 axial; C6 on C5 equatorial; O9 on C10 equatorial; hydrogen bond N7-H···O3 2.12 Å | 0.00
2: H15-N1-S2-O3 -46°; N1-S2-C5-C6 62°; S2 on C5 axial; N14 on C5 equatorial; C11 on C10 equatorial; S2 on C5 axial; C6 on C5 equatorial; O9 on C10 equatorial; hydrogen bond N1-H···N7 2.16 Å | 0.76
3: H15-N1-S2-O3 -69°; N1-S2-C5-C6 61°; S2 on C5 axial; N14 on C5 equatorial; C11 on C10 equatorial; S2 on C5 axial; C6 on C5 equatorial; O9 on C10 equatorial | 1.91
4: H15-N1-S2-O3 -26°; N1-S2-C5-C6 49° | 5.62
5: H15-N1-S2-O3 65°; N1-S2-C5-C6 63°; hydrogen bond N1-H···N7 2.16 Å | 6.29

CN(/C=C/[C@H]1CO1)Cc1ccc(C#N)cc1

1: C1-N2-C3-C4 -6°; C3-C4-C5-C6 160°; C1-N2-C8-C9 -61°; N2-C8-C9-C10 -38° | 0.00
2: C1-N2-C3-C4 -6°; C3-C4-C5-C6 159°; C1-N2-C8-C9 -59°; N2-C8-C9-C10 124° | 0.07
3: C1-N2-C3-C4 -7°; C3-C4-C5-C6 -77°; C1-N2-C8-C9 -65°; N2-C8-C9-C10 -78° | 0.65
4: C1-N2-C3-C4 -7°; C3-C4-C5-C6 -80°; C1-N2-C8-C9 -60°; N2-C8-C9-C10 123° | 0.90
5: C1-N2-C3-C4 147°; C3-C4-C5-C6 -69°; C1-N2-C8-C9 149°; N2-C8-C9-C10 154° | 1.04

CN(/C=C\[C@H]1CO1)Cc1ccc(C#N)cc1

1: C1-N2-C3-C4 179°; C3-C4-C5-C6 -167°; C1-N2-C8-C9 99°; N2-C8-C9-C10 -7° | 0.00
2: C1-N2-C3-C4 -9°; C3-C4-C5-C6 -126°; C1-N2-C8-C9 71°; N2-C8-C9-C10 -162° | 0.03
3: C1-N2-C3-C4 -173°; C3-C4-C5-C6 -170°; C1-N2-C8-C9 -69°; N2-C8-C9-C10 -89° | 0.18
4: C1-N2-C3-C4 12°; C3-C4-C5-C6 -166°; C1-N2-C8-C9 69°; N2-C8-C9-C10 -156° | 1.05